## Enthalpies of homolysis (computed, isolated molecules, 298.15 K, machine-learned potential, ±0.5 kcal/mol)

### CC(N)CCC(N)=O

bond: radicals formed | enthalpy of homolysis (kcal/mol)
C-C: [CH3] + N[CH]CCC(N)=O | 83.5
C-C: C[CH]N + [CH2]CC(N)=O | 83.9
C-N: C[CH]CCC(N)=O + [NH2] | 87.5
C-C: [CH2]CC(C)N + N[C]=O | 88.0
C-C: [CH2]C(C)N + [CH2]C(N)=O | 88.0
C-H: C[C](N)CCC(N)=O + [H] | 92.8
C-H: CC(N)C[CH]C(N)=O + [H] | 94.6
C-H: CC(N)[CH]CC(N)=O + [H] | 98.2
C-N: CC(N)CC[C]=O + [NH2] | 99.0
N-H: CC([NH])CCC(N)=O + [H] | 100.9
C-H: [CH2]C(N)CCC(N)=O + [H] | 101.6
N-H: CC(N)CCC([NH])=O + [H] | 113.3

### CC#CCC(OC(C)=O)OC(F)(F)F

C-C: [CH2]C#CC + CC(=O)O[CH]OC(F)(F)F | 82.6
C-H: CC#C[CH]C(OC(C)=O)OC(F)(F)F + [H] | 91.1
C-H: [CH2]C#CCC(OC(C)=O)OC(F)(F)F + [H] | 91.4
C-O: CC#CC[CH]OC(F)(F)F + CC([O])=O | 92.1
C-C: CC#CCC(O[C]=O)OC(F)(F)F + [CH3] | 96.0
C-O: CC#CCC([O])OC(F)(F)F + C[C]=O | 98.2
C-H: [CH2]C(=O)OC(CC#CC)OC(F)(F)F + [H] | 98.8
C-O: CC#CC[CH]OC(C)=O + [O]C(F)(F)F | 101.3
C-O: CC#CCC([O])OC(C)=O + F[C](F)F | 102.2
C-H: CC#CC[C](OC(C)=O)OC(F)(F)F + [H] | 103.1
C-C: [C]#CC + [CH2]C(OC(C)=O)OC(F)(F)F | 126.5
C-C: [CH3] + [C]#CCC(OC(C)=O)OC(F)(F)F | 126.5
C-F: CC#CCC(O[C](F)F)OC(C)=O + [F] | 127.9

### CC(=O)N1CC(C(C)C)CC1=O

C-C: CC(=O)N1C[CH]CC1=O + C[CH]C | 86.7
C-C: C[CH]C1CC(=O)N(C(C)=O)C1 + [CH3] | 89.0
C-C: [CH3] + CC(C)C1CC(=O)N([C]=O)C1 | 91.0
C-H: CC(=O)N1CC(C(C)C)[CH]C1=O + [H] | 95.0
C-H: CC(=O)N1[CH]C(C(C)C)CC1=O + [H] | 95.2
C-H: CC(=O)N1C[C](C(C)C)CC1=O + [H] | 97.2
C-H: [CH2]C(=O)N1CC(C(C)C)CC1=O + [H] | 97.7
C-H: C[C](C)C1CC(=O)N(C(C)=O)C1 + [H] | 97.8
C-N: C[C]=O + CC(C)C1C[N]C(=O)C1 | 100.0
C-H: [CH2]C(C)C1CC(=O)N(C(C)=O)C1 + [H] | 102.1